# Computed reaction enthalpies from bond strengths (gas phase, 298.15 K, bond dissociation enthalpies in kJ/mol, ±2 kJ/mol)

CC(=O)OC(=O)CB(O)O + hydrogen sulfide (S) -> O=C(S)CB(O)O + acetic acid (CC(=O)O); broken C-O in CC(=O)OC(=O)CB(O)O 378.0, S-H in hydrogen sulfide (S) 380.5; formed C-S in O=C(S)CB(O)O 316.7, O-H in acetic acid (CC(=O)O) 457.3; ΔH 758.5 - 774.0 = -15.5 kJ/mol